Computed tautomers (gas phase, 298.15 K, machine-learned potential, ±3 kJ/mol)

| tautomer A | tautomer B | ΔH (A to B) (kJ/mol) | ΔG (A to B) (kJ/mol) |
| --- | --- | --- | --- |
| N#CN1CC(Br)c2c1cnnc2S | N#CN1CC(Br)c2c1cn[nH]c2=S | -28.0 | -26.2 |
| CC(C)C1COC(=O)C1Cl | CC(C)C1COC(O)=C1Cl | 94.7 | 92.2 |
| CC(=O)CC=NCc1ccc(C(F)(F)F)cc1 | CC(=O)C=CNCc1ccc(C(F)(F)F)cc1 | -31.4 | -28.7 |
| CC(=O)CC=NCc1ccc(C(F)(F)F)cc1 | CC(O)=CC=NCc1ccc(C(F)(F)F)cc1 | 36.6 | 41.1 |
| CC(=O)CC=NCc1ccc(C(F)(F)F)cc1 | C=C(O)CC=NCc1ccc(C(F)(F)F)cc1 | 40.6 | 46.5 |
| CC(=O)CC=NCc1ccc(C(F)(F)F)cc1 | C=C(O)C=CNCc1ccc(C(F)(F)F)cc1 | 44.1 | 48.5 |
| CC(=O)OCCC(C)C1CC1 | C=C(O)OCCC(C)C1CC1 | 112.0 | 114.2 |
| COC(=O)CC(O)(OC)OC | COC(O)=CC(O)(OC)OC | 105.0 | 106.1 |
| O=C(CCCl)N=COc1ccccc1 | OC(=CCCl)N=COc1ccccc1 | 62.6 | 61.6 |